## Computed bonds broken and formed (isolated molecules, 298.15 K, bond dissociation enthalpies in kJ/mol, machine-learned potential, ±2 kJ/mol)

CCCC(=O)CC(C)(C)C + N -> CCN + CC(=O)CC(C)(C)C; broken C-C in CCCC(=O)CC(C)(C)C 348.5, N-H in N 448.6; formed C-N in CCN 356.1, C-H in CC(=O)CC(C)(C)C 401.7; ΔH 797.1 - 757.8 = 39.3 kJ/mol